## Conformers (computed, isolated molecules, atoms numbered as in the SMILES, hydrogens last, ±0.1 kcal/mol)

### CP(C)CC(N)(C#N)C#N

| conformer | shape | energy above the lowest (kcal/mol) |
| --- | --- | --- |
| 1 | C1-P2-C4-C5 -161°; P2-C4-C5-N6 62°; C4-C5-N6-H19 -178° | 0.00 |
| 2 | C1-P2-C4-C5 -152°; P2-C4-C5-N6 -53°; C4-C5-N6-H19 -174° | 1.55 |
| 3 | C1-P2-C4-C5 -160°; P2-C4-C5-N6 59°; C4-C5-N6-H19 -52° | 2.21 |
| 4 | C1-P2-C4-C5 27°; P2-C4-C5-N6 170°; C4-C5-N6-H19 58° | 3.52 |
| 5 | C1-P2-C4-C5 33°; P2-C4-C5-N6 51°; C4-C5-N6-H19 175° | 4.03 |

### CP(C)C[C@](N)(C#N)CN

| conformer | shape | energy above the lowest (kcal/mol) |
| --- | --- | --- |
| 1 | C1-P2-C4-C5 177°; P2-C4-C5-N6 -170°; C4-C5-N6-H19 73°; C4-C5-C9-N10 -57°; C5-C9-N10-H23 -153° | 0.00 |
| 2 | C1-P2-C4-C5 -159°; P2-C4-C5-N6 -54°; C4-C5-N6-H19 176°; C4-C5-C9-N10 179°; C5-C9-N10-H23 -79° | 0.41 |
| 3 | C1-P2-C4-C5 155°; P2-C4-C5-N6 49°; C4-C5-N6-H19 -60°; C4-C5-C9-N10 -59°; C5-C9-N10-H23 -61° | 0.57 |
| 4 | C1-P2-C4-C5 168°; P2-C4-C5-N6 35°; C4-C5-N6-H19 161°; C4-C5-C9-N10 179°; C5-C9-N10-H23 -76° | 0.60 |
| 5 | C1-P2-C4-C5 101°; P2-C4-C5-N6 -53°; C4-C5-N6-H19 62°; C4-C5-C9-N10 57°; C5-C9-N10-H23 -167° | 1.44 |

### CP(C)C[C@](N)(Cl)C#N

| conformer | shape | energy above the lowest (kcal/mol) |
| --- | --- | --- |
| 1 | C1-P2-C4-C5 103°; P2-C4-C5-N6 58°; C4-C5-N6-H18 -56° | 0.00 |
| 2 | C1-P2-C4-C5 -68°; P2-C4-C5-N6 -41°; C4-C5-N6-H18 -49° | 1.83 |
| 3 | C1-P2-C4-C5 -34°; P2-C4-C5-N6 -54°; C4-C5-N6-H18 -55° | 3.08 |
| 4 | C1-P2-C4-C5 -145°; P2-C4-C5-N6 -56°; C4-C5-N6-H18 -176° | 3.97 |
| 5 | C1-P2-C4-C5 26°; P2-C4-C5-N6 178°; C4-C5-N6-H18 -59° | 4.72 |

### CS(=O)(=O)[C@](N)(C#N)CB(O)O

| conformer | shape | energy above the lowest (kcal/mol) |
| --- | --- | --- |
| 1 | C1-S2-C5-N6 59°; S2-C5-N6-H16 -161°; S2-C5-C9-B10 -62°; C5-C9-B10-O11 123°; C9-B10-O11-H20 -12°; hydrogen bond N6-H···O12 2.20 Å | 0.00 |
| 2 | C1-S2-C5-N6 -66°; S2-C5-N6-H16 -64°; S2-C5-C9-B10 55°; C5-C9-B10-O11 -124°; C9-B10-O11-H20 -179° | 0.83 |
| 3 | C1-S2-C5-N6 64°; S2-C5-N6-H16 64°; S2-C5-C9-B10 64°; C5-C9-B10-O11 -139°; C9-B10-O11-H20 -177° | 1.17 |
| 4 | C1-S2-C5-N6 62°; S2-C5-N6-H16 -177°; S2-C5-C9-B10 -176°; C5-C9-B10-O11 135°; C9-B10-O11-H20 -1° | 3.47 |
| 5 | C1-S2-C5-N6 72°; S2-C5-N6-H16 -69°; S2-C5-C9-B10 62°; C5-C9-B10-O11 -134°; C9-B10-O11-H20 -178° | 4.50 |